Computed bond dissociation enthalpies (gas phase, 298.15 K, some bonds left out, ±2 kJ/mol):

CS(=O)(=O)c1coc(C=O)n1

bond: radicals formed; bond dissociation enthalpy (kJ/mol)
C-S: [CH3] + O=Cc1nc([S](=O)=O)co1; 312
C-S: C[S](=O)=O + O=Cc1n[c]co1; 355
C-H: CS(=O)(=O)c1coc([C]=O)n1 + [H]; 392
C-C: CS(=O)(=O)c1co[c]n1 + [CH]=O; 427
C-H: [CH2]S(=O)(=O)c1coc(C=O)n1 + [H]; 439
C-H: CS(=O)(=O)c1[c]oc(C=O)n1 + [H]; 518

CNC(=O)Cc1ccncc1

C-C: CN[C]=O + [CH2]c1ccncc1; 320
C-H: CNC(=O)[CH]c1ccncc1 + [H]; 364
C-H: [CH2]NC(=O)Cc1ccncc1 + [H]; 392
C-N: [CH3] + [NH]C(=O)Cc1ccncc1; 401
C-N: C[NH] + O=[C]Cc1ccncc1; 409
C-C: [CH2]C(=O)NC + [c]1ccncc1; 416
C-H: CNC(=O)Cc1c[c]ncc1 + [H]; 450
N-H: C[N]C(=O)Cc1ccncc1 + [H]; 450
C-H: CNC(=O)Cc1[c]cncc1 + [H]; 474

CSC(Cc1nnon1)c1nnccc1C(=O)O

C-S: C[S] + O=C(O)c1ccnnc1[CH]Cc1nnon1; 260
C-C: CS[CH]c1nnccc1C(=O)O + [CH2]c1nnon1; 268
C-S: [CH3] + O=C(O)c1ccnnc1C([S])Cc1nnon1; 315
C-H: CS[C](Cc1nnon1)c1nnccc1C(=O)O + [H]; 369
C-H: CSC([CH]c1nnon1)c1nnccc1C(=O)O + [H]; 379
C-C: CS[CH]Cc1nnon1 + O=C(O)c1[c]nncc1; 393
C-H: [CH2]SC(Cc1nnon1)c1nnccc1C(=O)O + [H]; 396
C-C: CSC(Cc1nnon1)c1[c]ccnn1 + O=[C]O; 421
C-O: CSC(Cc1nnon1)c1nnccc1[C]=O + [OH]; 454
C-H: CSC(Cc1nnon1)c1nn[c]cc1C(=O)O + [H]; 457
O-H: CSC(Cc1nnon1)c1nnccc1C([O])=O + [H]; 462
C-H: CSC(Cc1nnon1)c1nnc[c]c1C(=O)O + [H]; 470
C-C: [CH2]C(SC)c1nnccc1C(=O)O + [c]1nnon1; 487

C#CC(O)=CC(=O)CC(C)(C)C

C-C: C#CC(O)=CC([CH2])=O + C[C](C)C; 336
C-C: C#CC(O)=CC(=O)C[C](C)C + [CH3]; 360
C-C: C#CC(O)=C[C]=O + [CH2]C(C)(C)C; 372
C-H: C#CC(O)=CC(=O)[CH]C(C)(C)C + [H]; 384
O-H: C#CC([O])=CC(=O)CC(C)(C)C + [H]; 403
C-H: C#CC(O)=CC(=O)CC([CH2])(C)C + [H]; 429
C-O: C#C[C]=CC(=O)CC(C)(C)C + [OH]; 450
C-C: [CH]=C(O)C#C + CC(C)(C)C[C]=O; 451
C-H: C#CC(O)=[C]C(=O)CC(C)(C)C + [H]; 488
C-H: [C]#CC(O)=CC(=O)CC(C)(C)C + [H]; 560

CCc1cc(CC(F)F)c(O)cc1C(=O)CC#N

C-C: CCc1cc(CC(F)F)c(O)cc1[C]=O + [CH2]C#N; 303
C-C: [CH3] + [CH2]c1cc(CC(F)F)c(O)cc1C(=O)CC#N; 322
C-C: [CH2]c1cc(CC)c(C(=O)CC#N)cc1O + F[CH]F; 345
O-H: CCc1cc(CC(F)F)c([O])cc1C(=O)CC#N + [H]; 362
C-H: C[CH]c1cc(CC(F)F)c(O)cc1C(=O)CC#N + [H]; 365
C-H: CCc1cc(CC(F)F)c(O)cc1C(=O)[CH]C#N + [H]; 374
C-H: CCc1cc([CH]C(F)F)c(O)cc1C(=O)CC#N + [H]; 388
C-C: CCc1[c]cc(O)c(CC(F)F)c1 + N#CC[C]=O; 410
C-C: [CH2]C + N#CCC(=O)c1[c]cc(CC(F)F)c(O)c1; 418
C-H: [CH2]Cc1cc(CC(F)F)c(O)cc1C(=O)CC#N + [H]; 428
C-H: CCc1cc(C[C](F)F)c(O)cc1C(=O)CC#N + [H]; 429
C-C: CCc1c[c]c(O)cc1C(=O)CC#N + [CH2]C(F)F; 446
C-H: CCc1cc(CC(F)F)c(O)[c]c1C(=O)CC#N + [H]; 465
C-C: [CH2]C(=O)c1cc(O)c(CC(F)F)cc1CC + [C]#N; 467
C-H: CCc1[c]c(CC(F)F)c(O)cc1C(=O)CC#N + [H]; 470
C-O: CCc1cc(CC(F)F)[c]cc1C(=O)CC#N + [OH]; 473
C-F: CCc1cc(C[CH]F)c(O)cc1C(=O)CC#N + [F]; 508

FCC(F)F

C-C: [CH2]F + F[CH]F; 394
C-H: F[CH]C(F)F + [H]; 425
C-H: FC[C](F)F + [H]; 426
C-F: [F] + [CH2]C(F)F; 466
C-F: F[CH]CF + [F]; 498